Bond dissociation enthalpy by substituent (calculated, gas phase, 298.15 K, ±0.6 kcal/mol):

substituent: molecule; product; bond dissociation enthalpy (kcal/mol)
- H: O=C(CCc1ccccc1)c1ccccc1; O=C(CCc1ccccc1)c1[c]cccc1 + [H]; 111.7
- methylthio: CSc1cccc(C(=O)CCc2ccccc2)c1; CSc1cc[c]c(C(=O)CCc2ccccc2)c1 + [H]; 111.9
- methyl: Cc1cccc(C(=O)CCc2ccccc2)c1; Cc1cc[c]c(C(=O)CCc2ccccc2)c1 + [H]; 112.1
- formyl: O=Cc1cccc(C(=O)CCc2ccccc2)c1; O=Cc1cc[c]c(C(=O)CCc2ccccc2)c1 + [H]; 112.2
- ethynyl: C#Cc1cccc(C(=O)CCc2ccccc2)c1; C#Cc1cc[c]c(C(=O)CCc2ccccc2)c1 + [H]; 112.4
- cyano: N#Cc1cccc(C(=O)CCc2ccccc2)c1; N#Cc1cc[c]c(C(=O)CCc2ccccc2)c1 + [H]; 112.7
- methoxy: COc1cccc(C(=O)CCc2ccccc2)c1; COc1cc[c]c(C(=O)CCc2ccccc2)c1 + [H]; 112.7
- hydroxymethyl: O=C(CCc1ccccc1)c1cccc(CO)c1; O=C(CCc1ccccc1)c1[c]ccc(CO)c1 + [H]; 113.5

- vinyl: C=CCOC(=O)c1cccc(-c2ccccc2)c1; C=CCOC(=O)c1cc[c]c(-c2ccccc2)c1 + [H]; 112.6
- ethynyl: C#CCOC(=O)c1cccc(-c2ccccc2)c1; C#CCOC(=O)c1cc[c]c(-c2ccccc2)c1 + [H]; 112.6
- hydroxymethyl: O=C(OCCO)c1cccc(-c2ccccc2)c1; O=C(OCCO)c1cc[c]c(-c2ccccc2)c1 + [H]; 112.7
- aminomethyl: NCCOC(=O)c1cccc(-c2ccccc2)c1; NCCOC(=O)c1cc[c]c(-c2ccccc2)c1 + [H]; 112.7
- fluoro: O=C(OCF)c1cccc(-c2ccccc2)c1; O=C(OCF)c1cc[c]c(-c2ccccc2)c1 + [H]; 112.7
- formyl: O=CCOC(=O)c1cccc(-c2ccccc2)c1; O=CCOC(=O)c1cc[c]c(-c2ccccc2)c1 + [H]; 112.7
- bromo: O=C(OCBr)c1cccc(-c2ccccc2)c1; O=C(OCBr)c1cc[c]c(-c2ccccc2)c1 + [H]; 112.7
- cyano: N#CCOC(=O)c1cccc(-c2ccccc2)c1; N#CCOC(=O)c1cc[c]c(-c2ccccc2)c1 + [H]; 112.7

- dimethylamino: CN(C)COC(=N)Cc1ccco1; CN(C)COC(=[N])Cc1ccco1 + [H]; 99.7
- propargyl: C#CCCOC(=N)Cc1ccco1; C#CCCOC(=[N])Cc1ccco1 + [H]; 100.0
- H: COC(=N)Cc1ccco1; COC(=[N])Cc1ccco1 + [H]; 100.0
- fluoro: N=C(Cc1ccco1)OCF; [N]=C(Cc1ccco1)OCF + [H]; 100.2
- vinyl: C=CCOC(=N)Cc1ccco1; C=CCOC(=[N])Cc1ccco1 + [H]; 100.5
- ethynyl: C#CCOC(=N)Cc1ccco1; C#CCOC(=[N])Cc1ccco1 + [H]; 101.1
- acetyl: CC(=O)COC(=N)Cc1ccco1; CC(=O)COC(=[N])Cc1ccco1 + [H]; 101.9
- nitro: N=C(Cc1ccco1)OC[N+](=O)[O-]; [N]=C(Cc1ccco1)OC[N+](=O)[O-] + [H]; 103.0